Isomers (computed, gas phase, 298.15 K, ±0.2 kcal/mol):

C9H14O4

isomer	ΔH relative to the lowest isomer listed (kcal/mol)
CC(C)(C)[C@H]1C[C@@H](C(=O)O)OC1=O	0.5
CC(C)(C)[C@H]1C[C@H](C(=O)O)OC1=O	0.0

C7H15P

isomer	ΔH relative to the lowest isomer listed (kcal/mol)
CC(C)/C=C\P(C)C	0.9
CC(C)/C=C/P(C)C	0.0

C12H20N2O

isomer	ΔH relative to the lowest isomer listed (kcal/mol)
O=C(NC1CCC1)[C@]12CCCC[C@@H]1NC2	7.9
O=C(NC1CCC1)[C@]12CCCC[C@H]1NC2	0.0